Calculated heats of reaction (gas phase, 298.15 K, ±3 kJ/mol)

| reaction | reaction enthalpy (kJ/mol) | ΔG (kJ/mol) | log10 K |
| --- | --- | --- | --- |
| O=C(O)c1cc(C(F)(F)F)n[nH]1 + CN = CNC(=O)c1cc(C(F)(F)F)n[nH]1 + O | -35 | -34 | 6.0 |
| O=C(O)c1cc(C(F)(F)F)n[nH]1 + CO = COC(=O)c1cc(C(F)(F)F)n[nH]1 + O | -23 | -18 | 3.2 |
| O=C(O)c1cc(C(F)(F)F)n[nH]1 + ClCl = O=C(O)c1[nH]nc(C(F)(F)F)c1Cl + Cl | -94 | -91 | 16.0 |
| O=C(O)c1cc(C(F)(F)F)n[nH]1 = FC(F)(F)c1cc[nH]n1 + O=C=O | -20 | -65 | 11.4 |